Calculated geometry (isolated molecules, Å, at the energy minimum)

44
C19H20F3NO
H 3.187 0.169 2.179
H -0.386 2.824 -2.011
C -1.540 1.245 -0.101
C 1.000 1.226 -0.083
C 2.634 -4.003 1.369
H 1.065 1.348 -1.167
C 1.836 1.020 3.517
H -0.265 2.949 0.164
H 2.233 -0.767 -1.533
O 2.414 -2.266 -0.197
C -3.820 -0.110 -1.067
C -2.781 1.712 -4.138
F 1.502 -4.636 1.042
H -4.010 -0.864 0.915
F 3.609 -4.494 0.610
N 1.375 -2.028 1.945
H 0.217 -0.768 -0.173
C 2.151 0.227 2.495
H -4.349 0.350 -3.649
C -3.084 0.724 -1.945
H -4.687 -0.633 -1.448
H -0.304 1.849 1.519
H 0.162 -0.376 2.179
H 1.856 1.751 0.348
H -2.017 0.330 1.756
C 1.098 -0.261 0.234
C -0.287 1.890 0.428
H 0.552 -2.537 1.641
H -1.116 3.077 -4.323
C -1.655 2.416 -3.660
H 3.235 -0.373 -0.129
C -1.245 2.269 -2.359
H -3.092 1.831 -5.166
H 3.412 -2.044 1.588
C -1.940 1.416 -1.463
C 2.312 -0.871 -0.453
C -2.301 0.443 0.717
F 2.915 -4.303 2.636
C 2.498 -2.498 1.190
H 2.588 1.595 4.037
H 0.815 1.107 3.866
C -3.442 -0.239 0.242
C -3.479 0.888 -3.296
C 1.137 -0.585 1.741

Structure: C=C[C@@H]1N[C@@H](C(F)(F)F)OC[C@@H]1CCc1cccc2ccccc12

44
C19H20F3NO
C 3.168 1.349 -1.530
H -0.369 -2.704 -0.906
H 0.227 0.563 -2.619
C -2.648 -0.352 -1.147
C 0.907 1.046 -1.922
F 5.495 1.677 -1.474
F 4.800 -0.334 -1.825
H 0.433 2.971 0.810
C 0.678 -0.915 -0.338
C -0.506 -1.626 -1.008
H -2.330 -0.009 -2.124
O 2.221 0.688 -2.340
C 1.474 2.718 0.640
H 1.715 0.759 1.381
C -3.514 -1.223 1.358
C -1.966 -3.034 2.831
H 3.357 0.068 0.006
H 3.444 3.448 0.535
C -1.520 -2.601 1.608
C -4.304 -0.322 0.602
H -3.534 -2.916 4.315
H 2.122 4.700 0.889
C 1.744 1.255 0.406
H 3.060 2.430 -1.656
C 0.663 0.606 -0.483
H 0.683 -1.156 0.727
H -0.315 0.983 -0.170
C 2.398 3.675 0.687
H -5.246 0.018 1.011
C -3.948 -1.684 2.626
C -1.840 -1.216 -0.445
H -1.377 -3.740 3.399
C -3.192 -2.569 3.350
N 3.092 1.035 -0.132
H 1.603 -1.310 -0.764
C -3.882 0.100 -0.630
C 4.538 0.957 -2.061
F 4.625 1.157 -3.372
H -4.894 -1.326 3.011
H 0.781 2.131 -2.014
C -2.274 -1.680 0.835
H -4.488 0.779 -1.212
H -0.581 -2.976 1.225
H -0.499 -1.422 -2.079

Structure: C=C[C@@H]1N[C@@H](C(F)(F)F)OC[C@H]1CCc1cccc2ccccc12